## Reaction energies, computed (isolated molecules, 298.15 K, machine-learned potential, ±0.6 kcal/mol)

reaction	heat of reaction (kcal/mol)
N#Cc1cnnc(N)n1 + water (O) -> NC(=O)c1cnnc(N)n1	-24.8
N#Cc1cnnc(N)n1 + methane (C) -> hydrogen cyanide (C#N) + Cc1cnnc(N)n1	0.5